Computed reaction enthalpies from bond strengths (gas phase, 298.15 K, bond dissociation enthalpies in kcal/mol, ±0.6 kcal/mol)

O=C(Cc1cnccn1)C1OCCCS1 + Cl (hydrogen chloride) -> O=C(Cc1cnc(Cl)cn1)C1OCCCS1 + [H][H] (hydrogen): ΔH 14.2 kcal/mol
  broken: C-H in O=C(Cc1cnccn1)C1OCCCS1 107.6, Cl-H in Cl (hydrogen chloride) 103.0
  formed: C-Cl in O=C(Cc1cnc(Cl)cn1)C1OCCCS1 92.3, H-H in [H][H] (hydrogen) 104.1

O=CC1CCC(Br)C1 + CCl (chloromethane) -> CC(=O)C1CCC(Br)C1 + Cl (hydrogen chloride): ΔH -14.8 kcal/mol
  broken: C-H in O=CC1CCC(Br)C1 89.8, C-Cl in CCl (chloromethane) 83.6
  formed: C-C in CC(=O)C1CCC(Br)C1 85.2, H-Cl in Cl (hydrogen chloride) 103.0